**Reaction enthalpies from bond strengths, calculated (isolated molecules, 298.15 K, bond dissociation enthalpies in kJ/mol, ±2 kJ/mol)**

c1ccc(OC2CC2)cc1 (phenoxycyclopropane) + CCl (chloromethane) → C (methane) + ClC1CC1Oc1ccccc1
Broken: H-C in c1ccc(OC2CC2)cc1 (phenoxycyclopropane) 455.8, C-Cl in CCl (chloromethane) 349.7
Formed: H-C in C (methane) 438.0, C-Cl in ClC1CC1Oc1ccccc1 384.7
ΔH = 805.5 - 822.7 = -17.2 kJ/mol

CCC1CCN(Cc2ccccc2)C1 + [H][H] (hydrogen) → c1ccc(CN2CCCC2)cc1 + CC (ethane)
Broken: C-C in CCC1CCN(Cc2ccccc2)C1 362.2, H-H in [H][H] (hydrogen) 435.4
Formed: C-H in c1ccc(CN2CCCC2)cc1 408.2, C-H in CC (ethane) 422.8
ΔH = 797.6 - 831.0 = -33.4 kJ/mol

CC(C)c1ccnc(C(F)(F)F)n1 + Cl (hydrogen chloride) → CC(Cl)c1ccnc(C(F)(F)F)n1 + C (methane)
Broken: C-C in CC(C)c1ccnc(C(F)(F)F)n1 324.0, Cl-H in Cl (hydrogen chloride) 431.1
Formed: C-Cl in CC(Cl)c1ccnc(C(F)(F)F)n1 298.6, C-H in C (methane) 438.0
ΔH = 755.1 - 736.6 = 18.5 kJ/mol